One bond to hydrogen stretched or pressed, computed positions (Å) and forces (eV/Å, ±0.009). Atoms in the order of the SMILES, hydrogens last

molecule          bond    relaxed length (Å)  length (Å)  force on H, away from its neighbour (eV/Å)  energy above the relaxed shape (eV)
C=C[C@H](C=O)COC  C8–H18  1.096               1.007       3.609                                       0.145

C=C[C@H](C=O)COC:

atom x y z Fx Fy Fz
C1 -1.196 2.476 1.219 0.004 -0.004 -0.008
C2 -0.700 1.241 1.269 0.002 0.007 0.007
C3 -0.688 0.286 0.109 0.006 -0.007 0.002
C4 -1.612 -0.864 0.472 -0.014 0.036 -0.031
O5 -1.243 -1.873 1.017 0.013 -0.038 0.020
C6 0.710 -0.216 -0.189 -0.009 -0.012 -0.002
O7 0.649 -0.965 -1.380 -0.141 0.021 0.015
C8 1.882 -1.582 -1.668 -2.375 -2.362 0.398
H9 -1.617 2.875 0.306 -0.001 -0.004 0.004
H10 -1.186 3.119 2.087 -0.005 0.004 0.005
H11 -0.287 0.860 2.198 -0.003 0.008 -0.004
H12 -1.090 0.786 -0.774 0.000 0.001 0.002
H13 -2.682 -0.697 0.256 0.013 -0.001 0.003
H14 1.063 -0.841 0.639 -0.003 0.000 -0.002
H15 1.395 0.632 -0.303 0.010 0.018 0.007
H16 2.174 -2.266 -0.867 -0.049 -0.087 0.010
H17 1.757 -2.140 -2.591 -0.040 -0.055 0.017
H18 2.610 -0.897 -1.790 2.589 2.475 -0.443